**Enthalpies of isomers, computed (gas phase, 298.15 K)**

C9H16BN3O5S (±3 kJ/mol):

isomer	relative enthalpy (kJ/mol)
COB(O)[C@H]1[C@@](C)(S)[C@@]1(N/C=C/NC(C)=O)[N+](=O)[O-]	182
CN[C@H]1CC[C@H](OC)O[C@]1(Sc1ncno1)B(O)O	0

C6H9NO3S (±2 kJ/mol):

isomer	relative enthalpy (kJ/mol)
CS[C@H]1C[C@H](C(N)=O)C(=O)O1	6
CSN1C[C@H](C(=O)O)CC1=O	41
CC(=O)N[C@H]1C[C@H](S)OC1=O	27
CC(=O)NC(=O)CCC(=O)S	0
COC(=O)[C@H]1CC(=O)N(S)C1	88
CC(=O)N[C@H]1C[C@@H](S)C(=O)O1	19
CS[C@H]1C[C@H](C(N)=O)OC1=O	17
CSC(=O)CCC(=O)C(N)=O	32

C12H28N2P2S (±1.1 kJ/mol):

isomer	relative enthalpy (kJ/mol)
CP(C)C[P@](C)CS[C@@H]1NC[C@H](C(C)(C)C)N1	13
CP(C)C[P@](C)CS[C@H]1NC[C@H](C(C)(C)C)N1	0
CP(C)C[P@](C)CS[C@@H]1NC[C@@H](C(C)(C)C)N1	2
CP(C)C[P@](C)CS[C@H]1NC[C@@H](C(C)(C)C)N1	0

C7H12OS (±1.7 kJ/mol):

isomer	relative enthalpy (kJ/mol)
C=C(C)COC(=S)CC	24
CCOC(=S)CC1CC1	57
CSC/C=C/CC(C)=O	0
C=CCC(=S)OCCC	35
CC(=S)OCC1CCC1	49

C10H9F3N6O2 (±4 kJ/mol):

isomer	relative enthalpy (kJ/mol)
COc1c[nH]nc1NC(=O)NC(F)(F)c1ccc(F)nn1	131
CCOc1nc2nc(NC(C)=O)nnc2nc1C(F)(F)F	34
C=CNc1ccc([C@H](O)n2ncnn2)nc1OC(F)(F)F	147
NNc1ncc(C(F)(F)F)c(NC(=O)Nc2ccoc2)n1	0

C6H6F3NO2 (±0.9 kJ/mol):

isomer	relative enthalpy (kJ/mol)
N#C[C@](O)(CC(F)(F)F)[C@H]1CO1	0
N#C[C@](O)(CC(F)(F)F)[C@@H]1CO1	1

C9H14BrNO5 (±1.1 kJ/mol):

isomer	relative enthalpy (kJ/mol)
CO[C@]1(Br)C[C@](C(=O)C[N+](=O)[O-])(C(C)C)O1	0
CO[C@]1(Br)C[C@@](C(=O)C[N+](=O)[O-])(C(C)C)O1	5

C6H9NS (±0.8 kJ/mol):

isomer	relative enthalpy (kJ/mol)
C[C@H]1CS[C@H](C#N)C1	0
C[C@H]1CS[C@@H](C#N)C1	2